## Effects of one substituent, computed (isolated molecules, 298.15 K, ±2 kJ/mol)

### Bond dissociation enthalpy

substituent,molecule,product,bond dissociation enthalpy (kJ/mol)
acetyl,C=Cc1cccc(C(C)=O)c1,C=Cc1[c]ccc(C(C)=O)c1 + [H],469.8
methoxycarbonyl,C=Cc1cccc(C(=O)OC)c1,C=Cc1[c]ccc(C(=O)OC)c1 + [H],469.8
carboxy,C=Cc1cccc(C(=O)O)c1,C=Cc1[c]ccc(C(=O)O)c1 + [H],469.8
aminomethyl,C=Cc1cccc(CN)c1,C=Cc1[c]ccc(CN)c1 + [H],469.9
hydroxymethyl,C=Cc1cccc(CO)c1,C=Cc1[c]ccc(CO)c1 + [H],470.0
ethynyl,C#Cc1cccc(C=C)c1,C#Cc1cc[c]c(C=C)c1 + [H],470.4
vinyl,C=Cc1cccc(C=C)c1,C=Cc1[c]ccc(C=C)c1 + [H],470.6
cyano,C=Cc1cccc(C#N)c1,C=Cc1[c]ccc(C#N)c1 + [H],470.9
bromo,C=Cc1cccc(Br)c1,C=Cc1[c]ccc(Br)c1 + [H],472.1
fluoro,C=Cc1cccc(F)c1,C=Cc1[c]ccc(F)c1 + [H],473.3
acetamido,C=Cc1cccc(NC(C)=O)c1,C=Cc1[c]ccc(NC(C)=O)c1 + [H],473.4
amino,C=Cc1cccc(N)c1,C=Cc1[c]ccc(N)c1 + [H],473.6

substituent,molecule,product,bond dissociation enthalpy (kJ/mol)
tert-butyl,CC(C)(C)CNS(=O)(=O)c1cccc(S)c1,CC(C)(C)C[N]S(=O)(=O)c1cccc(S)c1 + [H],420.0
vinyl,C=CCNS(=O)(=O)c1cccc(S)c1,C=CC[N]S(=O)(=O)c1cccc(S)c1 + [H],425.9
ethyl,CCCNS(=O)(=O)c1cccc(S)c1,CCC[N]S(=O)(=O)c1cccc(S)c1 + [H],428.9
phenyl,O=S(=O)(NCc1ccccc1)c1cccc(S)c1,O=S(=O)([N]Cc1ccccc1)c1cccc(S)c1 + [H],430.3
methylthio,CSCNS(=O)(=O)c1cccc(S)c1,CSC[N]S(=O)(=O)c1cccc(S)c1 + [H],430.7
ethynyl,C#CCNS(=O)(=O)c1cccc(S)c1,C#CC[N]S(=O)(=O)c1cccc(S)c1 + [H],430.8
cyclopropyl,O=S(=O)(NCC1CC1)c1cccc(S)c1,O=S(=O)([N]CC1CC1)c1cccc(S)c1 + [H],434.1
formyl,O=CCNS(=O)(=O)c1cccc(S)c1,O=CC[N]S(=O)(=O)c1cccc(S)c1 + [H],438.3
hydroxy,O=S(=O)(NCO)c1cccc(S)c1,O=S(=O)([N]CO)c1cccc(S)c1 + [H],440.3
chloro,O=S(=O)(NCCl)c1cccc(S)c1,O=S(=O)([N]CCl)c1cccc(S)c1 + [H],440.4
bromo,O=S(=O)(NCBr)c1cccc(S)c1,O=S(=O)([N]CBr)c1cccc(S)c1 + [H],440.6
methoxycarbonyl,COC(=O)CNS(=O)(=O)c1cccc(S)c1,COC(=O)C[N]S(=O)(=O)c1cccc(S)c1 + [H],441.8

### Deprotonation enthalpy

substituent,molecule,product,deprotonation enthalpy (kJ/mol)
carboxymethyl,O=C(O)Cc1ccn[nH]1,O=C(O)Cc1ccn[n-]1,1397.6
formyl,O=Cc1ccn[nH]1,O=Cc1ccn[n-]1,1420.0
trifluoromethoxy,FC(F)(F)Oc1ccn[nH]1,FC(F)(F)Oc1ccn[n-]1,1421.6
4-chlorophenyl,Clc1ccc(-c2ccn[nH]2)cc1,Clc1ccc(-c2ccn[n-]2)cc1,1431.2
acetoxy,CC(=O)Oc1ccn[nH]1,CC(=O)Oc1ccn[n-]1,1434.7
chloromethyl,ClCc1ccn[nH]1,ClCc1ccn[n-]1,1444.6
acetamido,CC(=O)Nc1ccn[nH]1,CC(=O)Nc1ccn[n-]1,1446.5
phenyl,c1ccc(-c2ccn[nH]2)cc1,c1ccc(-c2ccn[n-]2)cc1,1448.8
2-oxopropyl,CC(=O)Cc1ccn[nH]1,CC(=O)Cc1ccn[n-]1,1449.7
4-methoxyphenyl,COc1ccc(-c2ccn[nH]2)cc1,COc1ccc(-c2ccn[n-]2)cc1,1455.2
oxiranyl,c1cc(C2CO2)[nH]n1,c1cc(C2CO2)[n-]n1,1459.7
tert-butyl,CC(C)(C)c1ccn[nH]1,CC(C)(C)c1ccn[n-]1,1475.5